Conformers (calculated, isolated molecules, atoms numbered as in the SMILES, hydrogens last, ±0.1 kcal/mol)

**C/C(=C\C(F)(F)F)C(N)=O**

conformer: shape | energy above the lowest (kcal/mol)
- 1: C2-C3-C4-F5 60°; C1-C2-C8-N9 0°; C2-C8-N9-H15 179° | 0.00
- 2: C2-C3-C4-F5 172°; C1-C2-C8-N9 -151°; C2-C8-N9-H15 174° | 0.15

**C/C(=C\C(F)(F)F)C1CCC1**

- 1: C2-C3-C4-F5 179°; C1-C2-C8-C9 -168° | 0.00
- 2: C2-C3-C4-F5 -177°; C1-C2-C8-C9 -62° | 0.94

**C/C(=C\C(F)F)B(O)O**

- 1: C2-C3-C4-F5 -121°; C1-C2-B7-O8 0°; C2-B7-O8-H15 180°; C2-B7-O9-H16 0° | 0.00
- 2: C2-C3-C4-F5 -122°; C1-C2-B7-O8 -1°; C2-B7-O8-H15 0°; C2-B7-O9-H16 -180° | 0.19
- 3: C2-C3-C4-F5 59°; C1-C2-B7-O8 180°; C2-B7-O8-H15 180°; C2-B7-O9-H16 0° | 1.02